# Computed reaction enthalpies from bond strengths (isolated molecules, 298.15 K, bond dissociation enthalpies in kcal/mol, machine-learned potential, ±0.5 kcal/mol)

COCc1cc[nH]n1 + chloromethane, CCl → COCc1cc(C)[nH]n1 + hydrogen chloride, Cl; broken C-H in COCc1cc[nH]n1 119.3, C-Cl in chloromethane, CCl 83.6; formed C-C in COCc1cc(C)[nH]n1 111.0, H-Cl in hydrogen chloride, Cl 103.0; ΔH 202.9 - 214.0 = -11.1 kcal/mol

COc1cc(C(=O)O)n[nH]1 + hydrogen, [H][H] → water, O + COc1cc(C=O)n[nH]1; broken O-C in COc1cc(C(=O)O)n[nH]1 109.9, H-H in hydrogen, [H][H] 104.1; formed O-H in water, O 118.6, C-H in COc1cc(C=O)n[nH]1 92.3; ΔH 214.0 - 210.9 = 3.1 kcal/mol

COc1cc(CO)[nH]n1 + chloromethane, CCl → methane, C + OCc1cc(OCCl)n[nH]1; broken H-C in COc1cc(CO)[nH]n1 98.5, C-Cl in chloromethane, CCl 83.6; formed H-C in methane, C 104.7, C-Cl in OCc1cc(OCCl)n[nH]1 82.5; ΔH 182.1 - 187.2 = -5.1 kcal/mol

COc1cc(Cc2ccccc2)n[nH]1 + ammonia, N → Nc1cc(Cc2ccccc2)n[nH]1 + methanol, CO; broken C-O in COc1cc(Cc2ccccc2)n[nH]1 107.3, N-H in ammonia, N 107.2; formed C-N in Nc1cc(Cc2ccccc2)n[nH]1 108.6, O-H in methanol, CO 104.7; ΔH 214.5 - 213.3 = 1.2 kcal/mol